# Bonds broken and formed (computed, gas phase, 298.15 K, bond dissociation enthalpies in kcal/mol, ±0.5 kcal/mol)

C=CCC(O)COC + O -> C=CCC(O)CO + CO
Broken: C-O in C=CCC(O)COC 87.1, O-H in O 118.6
Formed: C-O in C=CCC(O)CO 96.6, O-H in CO 104.7
ΔH = 205.7 - 201.3 = 4.4 kcal/mol

C=CCC(O)COO + C -> COO + C=CCC(C)O
Broken: O-C in C=CCC(O)COO 71.1, C-H in C 104.7
Formed: O-C in COO 68.0, C-H in C=CCC(C)O 102.8
ΔH = 175.8 - 170.8 = 5.0 kcal/mol

C=CCC(O)CS + Br -> C=CBr + CC(O)CS
Broken: C-C in C=CCC(O)CS 101.4, Br-H in Br 87.2
Formed: C-Br in C=CBr 79.8, C-H in CC(O)CS 102.8
ΔH = 188.6 - 182.6 = 6.0 kcal/mol